**Geometry and vibrations of CP(C)CN(C=O)Cc1cccs1, C9H14NOPS (calculated, gas phase, Å, at the energy minimum)**

Vibrational wavenumbers, cm⁻¹: 17, 35, 35, 62, 76, 128, 180, 193, 200, 205, 244, 262, 279, 304, 337, 395, 445, 483, 569, 588, 681, 684, 710, 719, 736, 755, 772, 813, 838, 844, 869, 886, 918, 919, 954, 968, 986, 1022, 1060, 1096, 1147, 1185, 1232, 1269, 1299, 1312, 1319, 1336, 1376, 1414, 1425, 1452, 1461, 1468, 1472, 1477, 1480, 1480, 1492, 1579, 1741, 2984, 3026, 3032, 3036, 3038, 3082, 3106, 3114, 3122, 3128, 3131, 3209, 3227, 3256
Zero-point energy: 136.1 kcal/mol
Entropy at 298.15 K (vibrations below 60 cm^-1 counted as 60): 514.8 J/(mol K)
Rotational constants (GHz): 1.024, 0.343, 0.295

27
CP(C)CN(C=O)Cc1cccs1
H -0.6801 -2.0283 -1.6343
H -1.9445 -1.4170 1.3765
C -0.8547 -2.9681 2.5292
H 2.4683 2.1748 1.1490
S 1.0284 -3.3655 0.8548
C -0.1279 -1.4770 -0.8715
C -0.1744 -2.2110 0.4407
H -1.4742 -3.0280 3.4101
H -0.1030 2.1691 -2.7495
C 0.0012 0.8518 -0.0053
O -2.4737 1.2044 -1.2621
H -0.1913 3.3620 -1.4484
H 0.3879 0.3928 0.9071
H 0.7005 -4.4483 3.0141
C 0.2719 -3.7174 2.3501
C 2.0041 2.7328 0.3367
C -1.9110 0.1289 -1.3275
H -0.7149 1.6288 0.2636
P 1.4207 1.5717 -0.9602
H 1.1875 3.3595 -2.5760
H 1.1879 3.3362 0.7374
C -1.1105 -2.1010 1.4309
H 2.7567 3.3963 -0.0869
H -2.3377 -0.7337 -1.8611
N -0.7068 -0.1561 -0.7728
C 0.4851 2.7330 -2.0272
H 0.9045 -1.3908 -1.2175